# Calculated reaction thermochemistry (gas phase, 298.15 K, ±2 to 5 kJ/mol)

reaction                                                                                                   type                                                heat of reaction (kJ/mol)
C=CCC(O)C=C + ClCl → C=CC(O)C(Cl)C=C + Cl                                                                  chlorination of a saturated carbon                  -123.9
C=CCC(O)C=C + Br → C=CCC(O)CCBr                                                                            addition of hydrogen bromide to the C=C bond        -79.0
C=CCC(O)C=C + BrBr → C=CC(O)CC(Br)CBr                                                                      addition of bromine to the C=C bond                 -119.9
C=CCC(O)C=C + C=CC=C → C=CC(O)CC1CC=CCC1                                                                   Diels-Alder reaction with 1,3-butadiene             -162.4
c1cnc2nocc2c1 + ClCl → Clc1cnc2nocc2c1 + Cl                                                                chlorination of the aromatic ring                   -116.1
c1cnc2nocc2c1 + O[N+](=O)[O-] → O=[N+]([O-])c1ccnc2nocc12 + O                                              nitration of the aromatic ring with nitric acid     -114.3
c1cnc2nocc2c1 + ClCl → Clc1ccnc2nocc12 + Cl                                                                chlorination of the aromatic ring                   -121.1
c1cnc2nocc2c1 + O[N+](=O)[O-] → O=[N+]([O-])c1onc2ncccc12 + O                                              nitration of the aromatic ring with nitric acid     -91.2
c1ncn(CCc2cnc3nc4c(nc3n2)CCC4)n1 + ClCl → Clc1ncn(CCc2cnc3nc4c(nc3n2)CCC4)n1 + Cl                          chlorination of the aromatic ring                   -114.4
c1ncn(CCc2cnc3nc4c(nc3n2)CCC4)n1 + C → CCc1cnc2nc3c(nc2n1)CCC3 + Cn1cncn1                                  exchange of groups with methane                     27.9
c1ncn(CCc2cnc3nc4c(nc3n2)CCC4)n1 + O[N+](=O)[O-] → O=[N+]([O-])c1nc2nc3c(nc2nc1CCn1cncn1)CCC3 + O          nitration of the aromatic ring with nitric acid     -102.6
c1ncn(CCc2cnc3nc4c(nc3n2)CCC4)n1 + ClCl → ClC1CCc2nc3ncc(CCn4cncn4)nc3nc21 + Cl                            chlorination of a saturated carbon                  -117.2
CS(=O)c1ccc(-c2ccc(C(F)(F)F)cc2)o1 + O[N+](=O)[O-] → CS(=O)c1ccc(-c2ccc(C(F)(F)F)c([N+](=O)[O-])c2)o1 + O  nitration of the aromatic ring with nitric acid     -90.4
CS(=O)c1ccc(-c2ccc(C(F)(F)F)cc2)o1 + ClCl → CS(=O)c1ccc(-c2ccc(C(F)(F)F)cc2Cl)o1 + Cl                      chlorination of the aromatic ring                   -110.5
CS(=O)c1ccc(-c2ccc(C(F)(F)F)cc2)o1 + ClCl → CS(=O)c1cc(Cl)c(-c2ccc(C(F)(F)F)cc2)o1 + Cl                    chlorination of the aromatic ring                   -104.5
CS(=O)c1ccc(-c2ccc(C(F)(F)F)cc2)o1 + C → Cc1ccc(-c2ccc(S(C)=O)o2)cc1 + FC(F)F                              exchange of groups with methane                     20.6
C=CCOC(=O)CO + BrBr → O=C(CO)OCC(Br)CBr                                                                    addition of bromine to the C=C bond                 -118.8
C=CCOC(=O)CO + C → C=CCOC(C)=O + CO                                                                        exchange of groups with methane                     22.3
C=CCOC(=O)CO + ClCl → C=CCOC(=O)C(O)Cl + Cl                                                                chlorination of a saturated carbon                  -125.4
C=CCOC(=O)CO + O → CC(O)COC(=O)CO                                                                          addition of water to the C=C bond                   -57.7
CC(=O)COC(=O)C(N)C(C)=O + C → CC(=O)COC(=O)C(C)N + CC=O                                                    exchange of groups with methane                     34.0
CC(=O)COC(=O)C(N)C(C)=O + CN → CN=C(C)COC(=O)C(N)C(C)=O + O                                                imine formation with methylamine                    3.1
CC(=O)COC(=O)C(N)C(C)=O + C#N → CC(=O)COC(=O)C(N)C(C)(O)C#N                                                addition of hydrogen cyanide to the carbonyl group  -51.8
CC(=O)COC(=O)C(N)C(C)=O + CN → CN=C(C)C(N)C(=O)OCC(C)=O + O                                                imine formation with methylamine                    -0.3
Oc1cccc2ccc(-c3ccccc3)cc12 + ClCl → Oc1cccc2ccc(-c3ccccc3Cl)cc12 + Cl                                      chlorination of the aromatic ring                   -116.5
Oc1cccc2ccc(-c3ccccc3)cc12 + O[N+](=O)[O-] → O=[N+]([O-])c1ccccc1-c1ccc2cccc(O)c2c1 + O                    nitration of the aromatic ring with nitric acid     -110.0
Oc1cccc2ccc(-c3ccccc3)cc12 + O[N+](=O)[O-] → O=[N+]([O-])c1cc(O)c2cc(-c3ccccc3)ccc2c1 + O                  nitration of the aromatic ring with nitric acid     -130.2
Oc1cccc2ccc(-c3ccccc3)cc12 + ClCl → Oc1ccc(Cl)c2ccc(-c3ccccc3)cc12 + Cl                                    chlorination of the aromatic ring                   -121.1
CC(C)(C)c1cccc(CC[N+](=O)[O-])c1 + ClCl → CC(C)(C)c1ccc(Cl)c(CC[N+](=O)[O-])c1 + Cl                        chlorination of the aromatic ring                   -127.2
CC(C)(C)c1cccc(CC[N+](=O)[O-])c1 + C → CC + CC(C)c1cccc(CC[N+](=O)[O-])c1                                  exchange of groups with methane                     15.7
CC(C)(C)c1cccc(CC[N+](=O)[O-])c1 + ClCl → CC(C)(C)c1cccc(C(Cl)C[N+](=O)[O-])c1 + Cl                        chlorination of a saturated carbon                  -114.4
CC(C)(C)c1cccc(CC[N+](=O)[O-])c1 + C → CCc1cccc(C(C)(C)C)c1 + C[N+](=O)[O-]                                exchange of groups with methane                     23.2